**Torsional profiles, computed (isolated molecules, the rest relaxed at each angle, atoms numbered as in the SMILES, hydrogens last, from a machine-learned potential, ±0.004 eV)**

C=NCc1ccc(F)cc1

N2-C3-C4-C5 angle (degrees): torsional energy (eV)
0: 0.012
15: 0.009
30: 0.004
45: 0.000
60: 0.002
75: 0.007
90: 0.013
105: 0.007
120: 0.002
135: 0.000
150: 0.003
165: 0.008
180: 0.012
195: 0.008
210: 0.003
225: 0.000
240: 0.002
255: 0.007
270: 0.013
285: 0.007
300: 0.002
315: 0.000
330: 0.004
345: 0.009

C=C(C)[C@@H](C)N=O

C1-C2-C4-C5 angle (degrees): torsional energy (eV)
0: 0.015
15: 0.033
30: 0.070
45: 0.113
60: 0.127
75: 0.100
90: 0.059
105: 0.027
120: 0.005
135: 0.000
150: 0.019
165: 0.058
180: 0.096
195: 0.103
210: 0.086
225: 0.068
240: 0.057
255: 0.047
270: 0.043
285: 0.049
300: 0.053
315: 0.039
330: 0.017
345: 0.008

Fc1ccc(-c2ccncn2)cc1

C4-C5-C6-C7 angle (degrees): torsional energy (eV)
0: 0.004
15: 0.000
30: 0.005
45: 0.040
60: 0.101
75: 0.165
90: 0.194
105: 0.165
120: 0.100
135: 0.039
150: 0.006
165: 0.000
180: 0.004
195: 0.000
210: 0.006
225: 0.039
240: 0.100
255: 0.165
270: 0.194
285: 0.165
300: 0.101
315: 0.040
330: 0.005
345: 0.000